Distorted molecules: calculated positions (Å) and forces (kJ/mol/Å, ±0.9); atoms in the order of the SMILES, hydrogens last

O=C(OCCCO)OCB(O)O:

Energy above the relaxed shape: 41.7 kJ/mol

atom,x (Å),y (Å),z (Å),Fx (kJ/mol/Å),Fy (kJ/mol/Å),Fz (kJ/mol/Å)
O1,-0.342,1.651,-2.530,133.8,-92.9,339.0
C2,0.141,1.267,-1.425,-183.6,57.1,-496.6
O3,0.641,2.121,-0.573,13.5,33.1,2.3
C4,1.278,1.658,0.604,87.7,-9.6,53.4
C5,0.337,1.814,1.755,12.6,-73.7,156.3
C6,-0.830,0.863,1.761,17.5,-186.5,-74.7
O7,-0.379,-0.548,1.838,18.9,64.2,89.5
O8,0.205,-0.011,-1.088,37.0,-19.9,52.7
C9,-0.203,-0.995,-2.083,-175.3,54.0,118.4
B10,-0.276,-2.402,-1.357,-27.9,-91.4,-17.5
O11,-0.381,-3.495,-2.182,25.6,148.4,-71.2
O12,-0.311,-2.617,-0.022,4.9,61.5,-10.1
H13,2.136,2.335,0.773,-32.8,-42.1,-28.1
H14,1.626,0.616,0.493,-16.6,58.2,3.9
H15,0.892,1.600,2.702,-17.6,34.9,-60.7
H16,-0.036,2.825,1.819,-3.2,37.6,-6.6
H17,-1.505,1.004,2.585,-26.1,42.3,29.3
H18,-1.398,0.874,0.819,14.9,18.5,38.1
H19,-0.091,-0.770,2.755,-41.1,47.7,-112.7
H20,0.465,-0.975,-2.895,77.1,11.1,-99.9
H21,-1.219,-0.682,-2.447,89.2,-36.7,12.7
H22,-0.502,-4.303,-1.725,-12.6,-96.3,71.2
H23,-0.304,-1.794,0.498,4.3,-20.0,11.1

COc1ccc([C@H]2N[C@@H]2SC)cc1:

Energy above the relaxed shape: 560.5 kJ/mol

atom,x (Å),y (Å),z (Å),Fx (kJ/mol/Å),Fy (kJ/mol/Å),Fz (kJ/mol/Å)
C1,2.828,-0.396,3.905,-5.5,-557.4,-262.9
O2,2.181,0.732,3.412,294.7,-150.0,477.6
C3,1.657,0.581,2.258,92.4,-806.9,-318.4
C4,1.581,-0.593,1.333,-104.6,470.2,100.8
C5,0.812,-0.403,0.112,625.2,-772.5,562.1
C6,0.186,0.602,-0.197,-469.1,1129.0,-180.3
C7,-0.511,0.758,-1.538,63.0,-127.2,78.5
N8,-0.185,-0.348,-2.546,-131.8,-104.9,666.6
C9,-1.655,-0.113,-1.819,135.1,-180.8,65.8
S10,-3.001,0.477,-2.712,-63.8,38.2,-96.7
C11,-3.476,-1.001,-3.653,124.1,-134.5,54.1
C12,0.247,1.813,0.728,413.9,-1220.3,174.0
C13,0.893,1.538,1.984,-598.9,990.3,-572.6
H14,3.642,-0.804,3.149,-139.7,108.2,134.2
H15,3.242,-0.447,4.872,20.7,132.2,106.3
H16,2.084,-1.592,3.986,137.4,355.5,-41.4
H17,1.972,-1.487,1.653,90.5,-187.2,9.1
H18,0.887,-1.256,-0.444,-28.0,-183.3,-184.7
H19,-0.601,1.771,-1.867,15.4,45.6,-44.2
H20,-0.395,0.054,-3.339,-97.7,243.0,-550.8
H21,-1.931,-0.880,-1.050,69.1,56.5,-85.3
H22,-4.246,-0.775,-4.343,-47.8,73.7,-84.3
H23,-2.553,-1.406,-4.218,-156.4,39.9,104.2
H24,-3.988,-1.742,-2.985,102.3,33.9,-39.4
H25,-0.157,2.591,0.446,-378.8,755.9,-204.8
H26,0.887,2.518,2.446,38.6,-47.2,132.4

C[Si](C)(C)[C@H](CC=O)C[C@@H]1CO1:

Energy above the relaxed shape: 95.3 kJ/mol

atom,x (Å),y (Å),z (Å),Fx (kJ/mol/Å),Fy (kJ/mol/Å),Fz (kJ/mol/Å)
C1,-1.913,-0.566,1.842,-28.8,-164.6,309.5
Si2,-0.331,-1.088,0.994,9.1,-19.3,23.3
C3,-0.299,-2.950,0.822,-0.8,2.5,-2.5
C4,1.143,-0.569,2.027,-0.7,-0.4,-3.2
C5,-0.273,-0.351,-0.747,-4.1,4.4,-0.2
C6,1.126,-0.478,-1.352,-0.4,-3.6,1.6
C7,1.194,-0.252,-2.838,-4.1,-0.1,1.2
O8,0.235,-0.173,-3.567,0.2,-0.4,0.0
C9,-0.830,1.077,-0.878,-0.5,-1.5,0.2
C10,-0.031,2.123,-0.160,0.8,-0.9,-0.3
C11,0.117,3.473,-0.698,0.7,2.5,2.1
O12,1.193,2.534,-0.792,-0.5,-0.6,0.7
H13,-2.787,-0.820,1.239,-7.6,-13.3,23.8
H14,-1.938,0.509,2.028,-4.7,-9.8,26.5
H15,-2.051,-1.221,3.092,39.7,200.0,-378.5
H16,0.595,-3.289,0.297,1.2,-0.7,-1.4
H17,-0.304,-3.432,1.801,-1.0,1.3,0.7
H18,-1.166,-3.309,0.266,0.3,-0.4,0.6
H19,1.175,0.506,2.205,0.9,0.1,0.7
H20,1.108,-1.065,2.999,-1.1,0.8,-1.0
H21,2.081,-0.853,1.547,-0.8,0.7,0.4
H22,-0.938,-0.990,-1.339,-0.2,-0.8,-1.0
H23,1.834,0.211,-0.887,1.4,1.8,1.2
H24,1.542,-1.481,-1.189,-0.2,1.0,-0.4
H25,2.215,-0.181,-3.254,2.6,0.4,-1.1
H26,-0.884,1.352,-1.931,0.0,0.6,-2.0
H27,-1.850,1.103,-0.487,-1.3,0.9,0.3
H28,0.068,2.009,0.915,0.4,0.4,0.9
H29,-0.358,3.714,-1.640,-0.1,-0.1,-1.2
H30,0.299,4.304,-0.027,-0.6,-0.7,-1.0

O=[N+]([O-])c1ccc(/C=C/C=N\C(F)F)cc1:

Energy above the relaxed shape: 133.4 kJ/mol

atom,x (Å),y (Å),z (Å),Fx (kJ/mol/Å),Fy (kJ/mol/Å),Fz (kJ/mol/Å)
O1,1.486,5.344,0.173,152.1,80.6,-50.8
N2,0.645,4.636,0.633,-198.2,-102.4,-19.1
O3,-0.316,5.014,1.289,10.7,22.3,36.6
C4,0.631,3.189,0.282,-28.8,133.3,139.0
C5,-0.336,2.420,0.869,-115.4,-238.2,5.5
C6,-0.319,1.028,0.622,57.3,24.9,-66.8
C7,0.657,0.393,-0.195,155.5,346.9,-63.6
C8,0.738,-0.963,-0.599,-109.4,-189.2,98.0
C9,-0.261,-1.860,-0.280,252.1,-105.9,-132.2
C10,0.035,-3.276,-0.669,-868.1,5.7,406.5
N11,-0.846,-4.280,-0.440,430.8,181.3,-127.5
C12,-2.067,-4.095,0.181,-70.7,361.4,-104.7
F13,-1.946,-3.584,1.470,-14.5,-43.8,-68.0
F14,-2.655,-5.237,0.216,-133.8,-212.7,79.4
C15,1.673,1.247,-0.733,-71.5,158.6,106.2
C16,1.633,2.685,-0.442,223.9,-285.1,-225.4
H17,-1.142,2.838,1.460,31.6,4.5,-5.9
H18,-1.060,0.362,0.997,-66.6,6.9,58.3
H19,1.704,-1.296,-1.058,-114.9,19.4,29.4
H20,-1.180,-1.617,0.237,17.4,5.5,-11.2
H21,0.851,-3.499,-1.142,444.1,-120.4,-251.6
H22,-2.747,-3.384,-0.441,95.5,-76.1,118.3
H23,2.496,0.811,-1.317,-46.1,41.7,22.8
H24,2.411,3.328,-0.860,-33.5,-19.0,26.7